## Bond dissociation enthalpy by substituent, computed (isolated molecules, 298.15 K, ±2 kJ/mol)

substituent,molecule,product,bond dissociation enthalpy (kJ/mol)
methylthio,CCCC(CO)SC,CCCC([CH]O)SC + [H],390
aminomethyl,CCCC(CN)CO,CCCC([CH]O)CN + [H],391
bromo,CCCC(Br)CO,CCCC(Br)[CH]O + [H],391
2-oxopropyl,CCCC(CO)CC(C)=O,CCCC([CH]O)CC(C)=O + [H],392
amino,CCCC(N)CO,CCCC(N)[CH]O + [H],392
isopropenyl,C=C(C)C(CO)CCC,C=C(C)C([CH]O)CCC + [H],395
H,CCCCCO,CCCC[CH]O + [H],397
4-aminophenyl,CCCC(CO)c1ccc(N)cc1,CCCC([CH]O)c1ccc(N)cc1 + [H],398

substituent,molecule,product,bond dissociation enthalpy (kJ/mol)
acetoxy,CC(=O)OCNC(=O)C(N)OC(C)=O,CC(=O)OC[N]C(=O)C(N)OC(C)=O + [H],457
tert-butyl,CC(=O)OCNC(=O)C(N)C(C)(C)C,CC(=O)OC[N]C(=O)C(N)C(C)(C)C + [H],464
methyl,CC(=O)OCNC(=O)C(C)N,CC(=O)OC[N]C(=O)C(C)N + [H],464
ethyl,CCC(N)C(=O)NCOC(C)=O,CCC(N)C(=O)[N]COC(C)=O + [H],464
benzyl,CC(=O)OCNC(=O)C(N)Cc1ccccc1,CC(=O)OC[N]C(=O)C(N)Cc1ccccc1 + [H],464
chloro,CC(=O)OCNC(=O)C(N)Cl,CC(=O)OC[N]C(=O)C(N)Cl + [H],465
mercapto,CC(=O)OCNC(=O)C(N)S,CC(=O)OC[N]C(=O)C(N)S + [H],465
hydroxymethyl,CC(=O)OCNC(=O)C(N)CO,CC(=O)OC[N]C(=O)C(N)CO + [H],468
4-chlorophenyl,CC(=O)OCNC(=O)C(N)c1ccc(Cl)cc1,CC(=O)OC[N]C(=O)C(N)c1ccc(Cl)cc1 + [H],468
methoxy,COC(N)C(=O)NCOC(C)=O,COC(N)C(=O)[N]COC(C)=O + [H],468
cyclopropyl,CC(=O)OCNC(=O)C(N)C1CC1,CC(=O)OC[N]C(=O)C(N)C1CC1 + [H],470
dimethylamino,CC(=O)OCNC(=O)C(N)N(C)C,CC(=O)OC[N]C(=O)C(N)N(C)C + [H],473
nitro,CC(=O)OCNC(=O)C(N)[N+](=O)[O-],CC(=O)OC[N]C(=O)C(N)[N+](=O)[O-] + [H],474
trifluoromethoxy,CC(=O)OCNC(=O)C(N)OC(F)(F)F,CC(=O)OC[N]C(=O)C(N)OC(F)(F)F + [H],474
trifluoromethyl,CC(=O)OCNC(=O)C(N)C(F)(F)F,CC(=O)OC[N]C(=O)C(N)C(F)(F)F + [H],475
aminomethyl,CC(=O)OCNC(=O)C(N)CN,CC(=O)OC[N]C(=O)C(N)CN + [H],476
phenyl,CC(=O)OCNC(=O)C(N)c1ccccc1,CC(=O)OC[N]C(=O)C(N)c1ccccc1 + [H],477
acetyl,CC(=O)OCNC(=O)C(N)C(C)=O,CC(=O)OC[N]C(=O)C(N)C(C)=O + [H],479
acetamido,CC(=O)NC(N)C(=O)NCOC(C)=O,CC(=O)NC(N)C(=O)[N]COC(C)=O + [H],479
hydroxy,CC(=O)OCNC(=O)C(N)O,CC(=O)OC[N]C(=O)C(N)O + [H],480

substituent,molecule,product,bond dissociation enthalpy (kJ/mol)
fluoro,C=Cc1cccc(C(=O)NCF)c1,C=Cc1c[c]ccc1 + O=[C]NCF,417
dimethylamino,C=Cc1cccc(C(=O)NCN(C)C)c1,C=Cc1c[c]ccc1 + CN(C)CN[C]=O,421
methyl,C=Cc1cccc(C(=O)NCC)c1,C=Cc1c[c]ccc1 + CCN[C]=O,423
tert-butyl,C=Cc1cccc(C(=O)NCC(C)(C)C)c1,C=Cc1c[c]ccc1 + CC(C)(C)CN[C]=O,423
isopropyl,C=Cc1cccc(C(=O)NCC(C)C)c1,C=Cc1c[c]ccc1 + CC(C)CN[C]=O,423
vinyl,C=CCNC(=O)c1cccc(C=C)c1,C=CCN[C]=O + C=Cc1c[c]ccc1,423
amino,C=Cc1cccc(C(=O)NCN)c1,C=Cc1c[c]ccc1 + NCN[C]=O,423
ethynyl,C#CCNC(=O)c1cccc(C=C)c1,C#CCN[C]=O + C=Cc1c[c]ccc1,425
hydroxymethyl,C=Cc1cccc(C(=O)NCCO)c1,C=Cc1c[c]ccc1 + O=[C]NCCO,427
acetyl,C=Cc1cccc(C(=O)NCC(C)=O)c1,C=Cc1c[c]ccc1 + CC(=O)CN[C]=O,427
methoxycarbonyl,C=Cc1cccc(C(=O)NCC(=O)OC)c1,C=Cc1c[c]ccc1 + COC(=O)CN[C]=O,427
chloro,C=Cc1cccc(C(=O)NCCl)c1,C=Cc1c[c]ccc1 + O=[C]NCCl,428
formyl,C=Cc1cccc(C(=O)NCC=O)c1,C=Cc1c[c]ccc1 + O=[C]NCC=O,428
carboxy,C=Cc1cccc(C(=O)NCC(=O)O)c1,C=Cc1c[c]ccc1 + O=[C]NCC(=O)O,428
mercapto,C=Cc1cccc(C(=O)NCS)c1,C=Cc1c[c]ccc1 + O=[C]NCS,429
carbamoyl,C=Cc1cccc(C(=O)NCC(N)=O)c1,C=Cc1c[c]ccc1 + NC(=O)CN[C]=O,429
cyano,C=Cc1cccc(C(=O)NCC#N)c1,C=Cc1c[c]ccc1 + N#CCN[C]=O,429
bromo,C=Cc1cccc(C(=O)NCBr)c1,C=Cc1c[c]ccc1 + O=[C]NCBr,429
hydroxy,C=Cc1cccc(C(=O)NCO)c1,C=Cc1c[c]ccc1 + O=[C]NCO,430
methylsulfonyl,C=Cc1cccc(C(=O)NCS(C)(=O)=O)c1,C=Cc1c[c]ccc1 + CS(=O)(=O)CN[C]=O,433